Enthalpies of isomers, calculated (isolated molecules, 298.15 K)

**C14H24N3O5PS (±0.015 eV)**

isomer                                                enthalpy above the lowest of these (eV)
C[P@@](CCO[C@H]1C[C@@H](Oc2cccnn2)CCCO1)CS(N)(=O)=O   0.000
C[P@@](CCO[C@H]1C[C@H](Oc2cccnn2)CCCO1)CS(N)(=O)=O    0.065
C[P@@](CCO[C@@H]1C[C@H](Oc2cccnn2)CCCO1)CS(N)(=O)=O   0.045
C[P@@](CCO[C@@H]1C[C@@H](Oc2cccnn2)CCCO1)CS(N)(=O)=O  0.226

**C11H21NO (±0.02 eV)**

isomer                       enthalpy above the lowest of these (eV)
C1CC[C@@H]2CCNCCC[C@@H]2OC1  1.765
C1CC[C@@H]2OCCCC[C@H]2CNC1   1.842
CC(C)(CC(N)=O)C1CCCCC1       0.000

**C9H15N4OPS (±0.011 eV)**

isomer                                    enthalpy above the lowest of these (eV)
CP(C)[C@@H]1CC[C@@]2(OCc3nnsn3)N[C@@H]12  0.021
CP(C)[C@@H]1CC[C@]2(OCc3nnsn3)N[C@H]12    0.000

**C14H17NO (±0.011 eV)**

isomer                           enthalpy above the lowest of these (eV)
C=C/C=C(/C(=O)c1ccc(N)cc1)C(C)C  0.000
C=C/C=C(\C(=O)c1ccc(N)cc1)C(C)C  0.000

**C14H11F3O (±0.012 eV)**

isomer                                  enthalpy above the lowest of these (eV)
C#C[C@@H](C=C)O/C=C/c1ccc(C(F)(F)F)cc1  0.018
C#C[C@@H](C=C)O/C=C\c1ccc(C(F)(F)F)cc1  0.000

**C12H17N3O5S2 (±0.014 eV)**

isomer                                                  enthalpy above the lowest of these (eV)
O=S(=O)(c1cnco1)[C@@H]1C[C@H](/N=N/[C@H]2CCCOC2)OCS1    0.062
O=S(=O)(c1cnco1)[C@@H]1C[C@@H](/N=N/[C@@H]2CCCOC2)OCS1  0.000
O=S(=O)(c1cnco1)[C@@H]1C[C@@H](/N=N/[C@H]2CCCOC2)OCS1   0.006

**C11H23BN2O3 (±0.012 eV)**

isomer                                           enthalpy above the lowest of these (eV)
CN(C)[C@@H]1CC[C@@H]2[C@H](CN1)COC[C@H]2B(O)O    0.088
CN(C)[C@@H]1CC[C@@H]2[C@@H](CN1)COC[C@H]2B(O)O   0.000
CN(C)[C@@H]1CC[C@@H]2[C@@H](CN1)COC[C@@H]2B(O)O  0.288
CN(C)[C@@H]1CC[C@H]2[C@@H](CN1)COC[C@H]2B(O)O    0.027

**C11H17N5Si (±0.03 eV)**

isomer                               enthalpy above the lowest of these (eV)
CN(C)C[Si](C)(C)c1cc2nccnc2nn1       1.716
C[C@@H](c1cncnn1)c1cncn1[Si](C)(C)C  0.000